A relaxed molecule: calculated positions (Å); atoms in no particular order

atom	x (Å)	y (Å)	z (Å)
C1	-1.702	-0.060	0.594
C2	-2.241	2.252	0.223
H3	0.720	1.481	-1.200
H4	4.237	-0.136	0.594
C5	1.876	-0.900	-0.621
Si6	2.817	-0.377	0.926
C7	0.400	-1.061	-0.318
C8	-0.505	0.081	-0.120
H9	1.026	-4.121	-1.057
H10	-0.909	-2.731	0.032
H11	-1.952	-1.014	1.033
C12	2.285	-2.320	-1.082
C13	-3.140	3.429	0.449
H14	2.243	0.850	1.514
H15	3.313	-2.581	-0.830
C16	0.077	-2.360	-0.210
C17	-2.564	1.011	0.763
H18	-0.805	3.379	-0.902
H19	-3.484	0.886	1.316
F20	-4.409	3.060	0.648
H21	2.735	-1.472	1.913
C22	-1.055	2.417	-0.481
F23	-2.768	4.137	1.528
F24	-3.127	4.275	-0.588
H25	2.061	-0.166	-1.408
C26	1.258	-3.261	-0.429
C27	-0.195	1.338	-0.646
H28	2.188	-2.381	-2.167
H29	1.619	-3.652	0.527

Bonds of each atom but hydrogen, with their lengths:
C1: C8 1.401, H11 1.080, C17 1.385
C2: C13 1.498, C17 1.391, C22 1.389
C5: Si6 1.885, C7 1.515, C12 1.548, H25 1.092
Si6: H4 1.478, C5 1.885, H14 1.477, H21 1.476
C7: C5 1.515, C8 1.471, C16 1.343
C8: C1 1.401, C7 1.471, C27 1.397
C12: C5 1.548, H15 1.090, C26 1.538, H28 1.091
C13: C2 1.498, F20 1.336, F23 1.343, F24 1.338
C16: C7 1.343, H10 1.081, C26 1.502
C17: C1 1.385, C2 1.391, H19 1.081
F20: C13 1.336
C22: C2 1.389, H18 1.079, C27 1.390
F23: C13 1.343
F24: C13 1.338
C26: H9 1.090, C12 1.538, C16 1.502, H29 1.094
C27: H3 1.079, C8 1.397, C22 1.390

Double bond: C7=C16
Aromatic bonds: C1:C8, C1:C17, C2:C17, C2:C22, C8:C27, C22:C27

SMILES: FC(F)(F)c1ccc(C2=CCC[C@@H]2[SiH3])cc1

Atoms in the order of the SMILES: F23, C13, F24, F20, C2, C17, C1, C8, C7, C16, C26, C12, C5, Si6, C27, C22